# Bond strengths (computed, isolated molecules, 298.15 K, ±1.8 kJ/mol)

## O=COCC(=O)O

{"bond": "O-H", "radicals_formed": "[O]C(=O)COC=O + [H]", "bond_dissociation_enthalpy_kj_per_mol": 467.0}
{"bond": "C-O", "radicals_formed": "O=[C]COC=O + [OH]", "bond_dissociation_enthalpy_kj_per_mol": 456.8}
{"bond": "C-H", "radicals_formed": "O=[C]OCC(=O)O + [H]", "bond_dissociation_enthalpy_kj_per_mol": 420.2}
{"bond": "C-O", "radicals_formed": "[CH]=O + [O]CC(=O)O", "bond_dissociation_enthalpy_kj_per_mol": 420.1}
{"bond": "C-H", "radicals_formed": "O=CO[CH]C(=O)O + [H]", "bond_dissociation_enthalpy_kj_per_mol": 390.4}
{"bond": "C-C", "radicals_formed": "[CH2]OC=O + O=[C]O", "bond_dissociation_enthalpy_kj_per_mol": 374.0}
{"bond": "C-O", "radicals_formed": "[O]C=O + [CH2]C(=O)O", "bond_dissociation_enthalpy_kj_per_mol": 354.6}

## O=COCC(F)(F)F

{"bond": "C-F", "radicals_formed": "O=COC[C](F)F + [F]", "bond_dissociation_enthalpy_kj_per_mol": 530.0}
{"bond": "C-H", "radicals_formed": "O=[C]OCC(F)(F)F + [H]", "bond_dissociation_enthalpy_kj_per_mol": 419.8}
{"bond": "C-H", "radicals_formed": "O=CO[CH]C(F)(F)F + [H]", "bond_dissociation_enthalpy_kj_per_mol": 419.8}
{"bond": "C-O", "radicals_formed": "[CH]=O + [O]CC(F)(F)F", "bond_dissociation_enthalpy_kj_per_mol": 415.3}
{"bond": "C-C", "radicals_formed": "[CH2]OC=O + F[C](F)F", "bond_dissociation_enthalpy_kj_per_mol": 401.6}
{"bond": "C-O", "radicals_formed": "[O]C=O + [CH2]C(F)(F)F", "bond_dissociation_enthalpy_kj_per_mol": 375.4}

## O=COCC(F)F

{"bond": "C-F", "radicals_formed": "O=COC[CH]F + [F]", "bond_dissociation_enthalpy_kj_per_mol": 498.3}
{"bond": "C-H", "radicals_formed": "O=COC[C](F)F + [H]", "bond_dissociation_enthalpy_kj_per_mol": 427.6}
{"bond": "C-H", "radicals_formed": "O=[C]OCC(F)F + [H]", "bond_dissociation_enthalpy_kj_per_mol": 420.2}
{"bond": "C-H", "radicals_formed": "O=CO[CH]C(F)F + [H]", "bond_dissociation_enthalpy_kj_per_mol": 418.2}
{"bond": "C-O", "radicals_formed": "[CH]=O + [O]CC(F)F", "bond_dissociation_enthalpy_kj_per_mol": 416.8}
{"bond": "C-C", "radicals_formed": "[CH2]OC=O + F[CH]F", "bond_dissociation_enthalpy_kj_per_mol": 386.7}
{"bond": "C-O", "radicals_formed": "[O]C=O + [CH2]C(F)F", "bond_dissociation_enthalpy_kj_per_mol": 379.8}

## O=COCC1CC1

{"bond": "C-H", "radicals_formed": "O=COCC1[CH]C1 + [H]", "bond_dissociation_enthalpy_kj_per_mol": 456.4}
{"bond": "C-H", "radicals_formed": "O=COC[C]1CC1 + [H]", "bond_dissociation_enthalpy_kj_per_mol": 449.6}
{"bond": "C-O", "radicals_formed": "[CH]=O + [O]CC1CC1", "bond_dissociation_enthalpy_kj_per_mol": 417.4}
{"bond": "C-C", "radicals_formed": "[CH2]OC=O + [CH]1CC1", "bond_dissociation_enthalpy_kj_per_mol": 414.3}
{"bond": "C-H", "radicals_formed": "O=[C]OCC1CC1 + [H]", "bond_dissociation_enthalpy_kj_per_mol": 413.1}
{"bond": "C-H", "radicals_formed": "O=CO[CH]C1CC1 + [H]", "bond_dissociation_enthalpy_kj_per_mol": 403.6}
{"bond": "C-O", "radicals_formed": "[O]C=O + [CH2]C1CC1", "bond_dissociation_enthalpy_kj_per_mol": 374.5}